**Electron affinities of radicals (computed, gas phase, 298.15 K, from a machine-learned potential, ±2 kJ/mol)**

{"radical": "CC(=O)[C]1CNC(F)O1", "anion": "CC(=O)[C-]1CNC(F)O1", "electron_affinity_kj_per_mol": 146}
{"radical": "O=C(OCC(F)(F)F)[C](O)Cl", "anion": "O=C(OCC(F)(F)F)[C-](O)Cl", "electron_affinity_kj_per_mol": 182}
{"radical": "[CH2]C(=O)ON=Cc1ccccc1", "anion": "[CH2-]C(=O)ON=Cc1ccccc1", "electron_affinity_kj_per_mol": 200}
{"radical": "[CH2]C(=O)C1CNC(F)O1", "anion": "[CH2-]C(=O)C1CNC(F)O1", "electron_affinity_kj_per_mol": 232}
{"radical": "[CH2]C(=O)Oc1cccc(S(=O)(=O)NCC)c1", "anion": "[CH2-]C(=O)Oc1cccc(S(=O)(=O)NCC)c1", "electron_affinity_kj_per_mol": 254}
{"radical": "CC[N]S(=O)(=O)c1cccc(OC(C)=O)c1", "anion": "CC[N-]S(=O)(=O)c1cccc(OC(C)=O)c1", "electron_affinity_kj_per_mol": 306}